Computed vibrations (isolated molecules, harmonic)

O=Cc1cnnc(OC[C@@]2(N(O)/C(S)=N/O)CCC[C@@H](Cl)O2)n1, C11H14ClN5O5S

Harmonic vibrations (cm^-1): 13, 26, 44, 51, 66, 72, 91, 118, 131, 136, 168, 180, 198, 230, 239, 250, 271, 282, 296, 299, 313, 321, 336, 348, 368, 397, 422, 437, 443, 459, 485, 501, 559, 571, 578, 606, 617, 628, 646, 678, 714, 783, 806, 809, 829, 882, 893, 917, 922, 942, 951, 970, 989, 1017, 1027, 1029, 1053, 1062, 1081, 1103, 1109, 1128, 1154, 1156, 1181, 1189, 1223, 1246, 1274, 1290, 1299, 1308, 1336, 1371, 1376, 1384, 1392, 1400, 1404, 1408, 1422, 1457, 1479, 1489, 1499, 1503, 1516, 1583, 1593, 1643, 1769, 2702, 2989, 3052, 3054, 3058, 3087, 3101, 3105, 3118, 3139, 3167, 3229, 3552, 3841
Zero-point energy: 169.3 kcal/mol
Entropy at 298.15 K (vibrations below 60 cm^-1 counted as 60): 645.0 J/(mol K)
Rotational constants (GHz): 0.305, 0.187, 0.155

O=Cc1cnnc(OC[C@@]2(N(O)/C(S)=N\O)CCC[C@@H](Cl)O2)n1, C11H14ClN5O5S

Harmonic vibrations (cm^-1): 28, 30, 44, 57, 68, 90, 94, 112, 155, 160, 170, 177, 189, 208, 229, 248, 270, 289, 296, 306, 339, 352, 372, 384, 400, 433, 441, 449, 481, 502, 546, 550, 566, 604, 607, 610, 625, 643, 667, 682, 776, 781, 788, 805, 841, 880, 894, 920, 928, 945, 960, 973, 990, 1007, 1016, 1028, 1035, 1073, 1090, 1107, 1122, 1136, 1152, 1160, 1181, 1202, 1242, 1252, 1293, 1294, 1304, 1316, 1347, 1362, 1376, 1379, 1387, 1400, 1408, 1426, 1466, 1480, 1488, 1495, 1505, 1509, 1522, 1593, 1595, 1605, 1770, 2694, 3001, 3063, 3072, 3077, 3093, 3113, 3125, 3134, 3143, 3157, 3230, 3330, 3625
Zero-point energy: 170.0 kcal/mol
Entropy at 298.15 K (vibrations below 60 cm^-1 counted as 60): 634.8 J/(mol K)
Rotational constants (GHz): 0.421, 0.151, 0.135

C1CCC[C@H]2CCCCCC[C@H]2CC1, C14H26

Harmonic vibrations (cm^-1): 90, 102, 114, 147, 168, 213, 240, 250, 274, 297, 305, 333, 358, 380, 402, 428, 472, 493, 518, 551, 638, 724, 729, 756, 773, 811, 819, 841, 850, 884, 897, 919, 936, 965, 972, 988, 996, 1021, 1050, 1061, 1074, 1086, 1109, 1127, 1129, 1138, 1149, 1158, 1168, 1178, 1210, 1228, 1249, 1255, 1270, 1279, 1293, 1307, 1312, 1319, 1324, 1346, 1348, 1367, 1374, 1376, 1384, 1387, 1390, 1396, 1398, 1402, 1404, 1411, 1421, 1425, 1483, 1486, 1487, 1490, 1491, 1493, 1495, 1497, 1509, 1510, 1520, 1528, 2996, 3010, 3014, 3014, 3015, 3016, 3017, 3017, 3028, 3031, 3034, 3042, 3043, 3048, 3051, 3052, 3052, 3056, 3057, 3060, 3066, 3072, 3075, 3079, 3087, 3100
Zero-point energy: 238.8 kcal/mol
Entropy at 298.15 K (vibrations below 60 cm^-1 counted as 60): 465.7 J/(mol K)
Rotational constants (GHz): 1.197, 0.463, 0.374

CCC/C=C\CC(=O)O, C7H12O2

Harmonic vibrations (cm^-1): 19, 32, 56, 104, 163, 234, 252, 298, 370, 426, 498, 538, 588, 618, 719, 740, 780, 871, 895, 912, 942, 968, 1006, 1037, 1081, 1104, 1129, 1191, 1243, 1255, 1286, 1296, 1310, 1359, 1377, 1378, 1421, 1439, 1477, 1495, 1498, 1509, 1513, 1712, 1818, 3029, 3036, 3038, 3064, 3071, 3090, 3114, 3118, 3136, 3158, 3179, 3769
Zero-point energy: 114.0 kcal/mol
Entropy at 298.15 K (vibrations below 60 cm^-1 counted as 60): 420.2 J/(mol K)
Rotational constants (GHz): 2.435, 0.994, 0.814